Calculated proton affinities (gas phase, 298.15 K, ±1.9 kJ/mol)

**COCSCC(=O)OC**

ion formed	atom	proton affinity (kJ/mol)
COC(=O)CSC[OH+]C	O	896.1
COCSCC(=[OH+])OC	O	892.7
COC[SH+]CC(=O)OC	S	841.5

**CSCC=CC=O**

ion formed	atom	proton affinity (kJ/mol)
CSCC=CC=[OH+]	O	845.7
C[SH+]CC=CC=O	S	839.8